## Geometry (calculated, isolated molecules, Å, at the energy minimum)

### COC(=O)/C=C/C=C\C=C\c1ccc(N)cc1, C14H15NO2

32
COC(=O)/C=C/C=C\C=C\c1ccc(N)cc1
H 0.16 -1.91 0.32
H -4.69 3.86 3.22
H 0.20 0.19 -0.08
H 1.12 -6.42 -0.17
O -3.32 2.27 1.65
C -4.91 4.26 2.23
C 1.99 -4.62 -0.55
C 0.96 -2.47 -0.13
H -1.56 4.71 0.27
O -3.69 4.48 1.51
H 2.10 2.24 -1.42
H 0.18 -4.34 0.57
H -5.54 3.56 1.69
C 0.34 2.91 -0.52
C 1.97 -1.81 -0.84
H -1.16 1.69 0.51
C 1.08 0.53 -0.62
C 3.00 -3.97 -1.25
C -1.74 3.68 0.53
C 1.21 1.94 -0.88
H 3.78 -2.11 -1.95
H 2.86 0.01 -1.57
C -2.97 3.37 1.28
H 3.81 -4.55 -1.69
H -5.38 5.23 2.30
H 0.57 3.93 -0.79
C 2.00 -0.37 -1.03
H 2.53 -6.51 -1.06
C -0.89 2.69 0.20
C 2.99 -2.59 -1.39
N 2.02 -6.00 -0.36
C 0.97 -3.85 0.02

Rotational constants (GHz): 1.046, 0.128, 0.114

### FC(F)(F)[C@]12CCSC[C@]1(Cl)CCN2, C8H11ClF3NS

25
FC(F)(F)[C@]12CCSC[C@]1(Cl)CCN2
H -3.07 -0.65 -0.43
F 0.11 0.01 -2.50
C -2.14 -0.52 -0.97
H -1.59 -2.48 -0.12
H -0.52 -1.93 -1.42
H -2.34 -0.55 -2.03
H 2.07 1.88 2.12
C 0.67 0.65 -1.47
F 1.91 0.16 -1.35
H -0.30 1.56 1.70
H 1.70 -1.66 -0.08
F 0.79 1.93 -1.83
C 1.79 1.22 1.29
C 1.11 -1.48 0.81
C -0.18 0.55 -0.16
N -1.54 0.80 -0.60
H 0.35 2.55 0.40
H 0.96 -2.43 1.33
H 2.50 1.38 0.49
C -1.12 -1.61 -0.57
C -0.23 -0.89 0.43
C 0.37 1.56 0.84
Cl -1.24 -0.80 1.95
S 2.01 -0.44 1.99
H -2.05 1.19 0.17

Rotational constants (GHz): 0.750, 0.623, 0.454

### FC(F)(F)[C@]12CCSC[C@@]1(Cl)CCN2, C8H11ClF3NS

25
FC(F)(F)[C@]12CCSC[C@@]1(Cl)CCN2
H 0.55 -1.55 1.55
Cl 2.51 0.43 -0.76
H 1.14 2.07 1.01
H 0.53 -1.00 -2.21
F 0.41 1.13 -2.72
S -0.35 0.93 2.50
H -2.35 -0.04 -0.48
H -2.58 0.92 1.78
C 1.04 0.07 0.24
H -1.64 2.05 0.81
C -1.50 -0.04 0.19
H -0.28 -2.85 -0.19
F -1.61 1.39 -2.08
C 1.12 -1.40 0.64
H 1.95 0.86 2.01
C 1.07 1.06 1.40
C -0.23 0.06 -0.67
H -1.48 -1.01 0.69
C -0.36 1.25 -1.64
F -0.03 2.41 -1.04
C -1.64 1.05 1.25
H 1.22 -2.75 -1.10
H 2.15 -1.69 0.83
N -0.12 -1.17 -1.45
C 0.48 -2.17 -0.54

Rotational constants (GHz): 0.697, 0.585, 0.485